# Geometry (calculated, isolated molecules, Å, at the energy minimum)

## C[C@H]1[C@H]2[C@@H](C[C@@H]2N)C[C@H]1C(=O)C[C@H]1C[C@@H]1N, C13H22N2O

38
C[C@H]1[C@H]2[C@@H](C[C@@H]2N)C[C@H]1C(=O)C[C@H]1C[C@@H]1N C13H22N2O
H -3.699 1.855 -1.062
N 4.033 -0.702 2.320
H -1.053 -0.421 -2.364
N -2.870 3.772 -1.669
H -2.389 3.972 -0.802
C -3.072 2.355 -1.795
H 1.245 -0.433 -2.194
H -2.573 -0.328 -1.521
C -0.392 -1.030 0.191
C -1.636 0.215 -1.692
O -0.779 1.327 0.239
H -0.667 -0.120 2.153
H -1.033 2.159 -2.509
C -0.925 0.280 -0.355
H 4.613 -1.067 3.065
H 2.787 -0.451 -1.351
C -1.906 1.563 -2.285
H -3.751 4.266 -1.655
H -1.442 -1.710 2.012
H 3.116 -2.583 1.827
H 1.777 -0.604 3.743
H -0.931 -1.842 -0.299
H -2.981 2.483 -3.995
C -3.096 1.782 -3.184
H 1.316 -2.230 -0.459
C -0.562 -1.126 1.748
H 4.607 -0.687 1.487
H 0.778 -2.786 1.836
C 1.168 -1.193 -0.149
C 1.734 -0.996 1.240
C 0.770 -1.732 2.136
C 1.818 -1.583 3.268
H -3.747 0.941 -3.377
H 1.889 -2.370 4.016
H 1.666 0.069 1.495
C 2.877 -1.554 2.120
C 1.719 -0.270 -1.226
H 1.589 0.777 -0.952

Rotational constants (GHz): 1.296, 0.226, 0.222

## C[C@H]1[C@H]2[C@@H](C[C@@H]2[Si](C)(C)CN)N[C@@H]1C(=O)NC(F)(F)F, C12H22F3N3OSi

42
C[C@H]1[C@H]2[C@@H](C[C@@H]2[Si](C)(C)CN)N[C@@H]1C(=O)NC(F)(F)F C12H22F3N3OSi
F -3.627 -4.228 2.999
C 1.552 3.877 1.011
H 0.724 -2.969 -1.926
C -1.512 -2.054 -0.460
H -1.841 -2.230 -1.485
H -0.668 0.370 -1.111
H 4.060 3.437 -0.490
F -3.188 -5.580 1.379
N 3.833 2.758 -1.205
H -1.720 1.968 0.284
N -2.468 -3.419 1.291
F -1.626 -4.979 2.713
H 0.809 0.729 1.547
H 2.078 3.559 1.912
H 0.229 2.245 -2.409
H 0.216 -1.423 -2.618
H 3.387 1.162 0.188
C 0.714 -1.892 -1.768
H 4.712 2.363 -1.511
H 2.766 0.978 -1.442
H -1.455 1.742 2.036
H -2.895 -0.533 -0.544
C 0.001 -1.544 -0.476
N -2.403 -1.033 0.187
H 0.521 -2.004 0.367
H 1.745 -1.540 -1.745
H -3.023 -2.583 1.422
O -0.900 -4.340 -0.089
C 2.953 1.715 -0.656
C -2.714 -4.552 2.079
H -1.030 -0.659 1.684
Si 1.291 2.454 -0.173
H 2.130 4.677 0.545
C -1.395 -0.151 0.785
C 0.289 1.112 0.663
C 0.419 3.059 -1.707
C -0.266 -0.081 -0.193
C -1.583 -3.398 0.245
H 1.050 3.788 -2.215
C -1.228 1.359 1.044
H -0.534 3.538 -1.477
H 0.596 4.304 1.318

Rotational constants (GHz): 0.713, 0.120, 0.114